# Bond dissociation enthalpies, computed (gas phase, 298.15 K, some bonds left out, machine-learned potential, ±2 kJ/mol)

## CNc1cccc(SC)c1

bond: radicals formed | bond dissociation enthalpy (kJ/mol)
C-S: CNc1cccc([S])c1 + [CH3] | 275
C-N: [CH3] + CSc1cccc([NH])c1 | 297
C-S: CNc1c[c]ccc1 + C[S] | 357
N-H: C[N]c1cccc(SC)c1 + [H] | 368
C-H: [CH2]Nc1cccc(SC)c1 + [H] | 379
C-H: [CH2]Sc1cccc(NC)c1 + [H] | 388
C-N: C[NH] + CSc1c[c]ccc1 | 417
C-H: CNc1c[c]cc(SC)c1 + [H] | 465
C-H: CNc1[c]c(SC)ccc1 + [H] | 466
C-H: CNc1cc[c]c(SC)c1 + [H] | 470
C-H: CNc1[c]ccc(SC)c1 + [H] | 473

## C#Cc1ccc(C=O)s1

C-H: C#Cc1ccc([C]=O)s1 + [H] | 379
C-C: C#Cc1cc[c]s1 + [CH]=O | 435
C-H: C#Cc1c[c]c(C=O)s1 + [H] | 486
C-H: C#Cc1[c]cc(C=O)s1 + [H] | 489
C-H: [C]#Cc1ccc(C=O)s1 + [H] | 540
C-C: [C]#C + O=Cc1cc[c]s1 | 601

## N#CC1CCC(=O)C(C(F)(F)F)C1

C-C: N#CC1C[CH]C(=O)CC1 + F[C](F)F | 370
C-H: N#C[C]1CCC(=O)C(C(F)(F)F)C1 + [H] | 385
C-H: N#CC1C[CH]C(=O)C(C(F)(F)F)C1 + [H] | 389
C-H: N#CC1CCC(=O)[C](C(F)(F)F)C1 + [H] | 398
C-H: N#CC1[CH]CC(=O)C(C(F)(F)F)C1 + [H] | 420
C-H: N#CC1[CH]C(C(F)(F)F)C(=O)CC1 + [H] | 423
C-C: [C]#N + O=C1CC[CH]CC1C(F)(F)F | 497
C-F: N#CC1CCC(=O)C([C](F)F)C1 + [F] | 528

## O=C(O)N1CCC(Cc2ccccc2)C1

C-C: O=C(O)N1C[CH]CC1 + [CH2]c1ccccc1 | 323
C-H: O=C(O)N1CCC([CH]c2ccccc2)C1 + [H] | 370
C-H: O=C(O)N1[CH]CC(Cc2ccccc2)C1 + [H] | 387
C-H: O=C(O)N1[CH]C(Cc2ccccc2)CC1 + [H] | 387
C-N: O=[C]O + c1ccc(CC2CC[N]C2)cc1 | 404
C-H: O=C(O)N1CC[C](Cc2ccccc2)C1 + [H] | 407
C-H: O=C(O)N1C[CH]C(Cc2ccccc2)C1 + [H] | 414
C-C: [CH2]C1CCN(C(=O)O)C1 + [c]1ccccc1 | 432
O-H: [O]C(=O)N1CCC(Cc2ccccc2)C1 + [H] | 455
C-O: O=[C]N1CCC(Cc2ccccc2)C1 + [OH] | 456
C-H: O=C(O)N1CCC(Cc2[c]cccc2)C1 + [H] | 471
C-H: O=C(O)N1CCC(Cc2c[c]ccc2)C1 + [H] | 471
C-H: O=C(O)N1CCC(Cc2cc[c]cc2)C1 + [H] | 473

## CS(=O)(=O)COO

O-O: CS(=O)(=O)C[O] + [OH] | 198
C-S: [CH3] + O=[S](=O)COO | 300
C-O: [CH2]S(C)(=O)=O + [O]O | 300
O-H: CS(=O)(=O)CO[O] + [H] | 383
C-H: [CH2]S(=O)(=O)COO + [H] | 441

## CS(=O)(=O)N1CCC(F)CC1=O

N-S: C[S](=O)=O + O=C1CC(F)CC[N]1 | 315
C-S: [CH3] + O=C1CC(F)CCN1[S](=O)=O | 320
C-H: CS(=O)(=O)N1[CH]CC(F)CC1=O + [H] | 396
C-H: CS(=O)(=O)N1CCC(F)[CH]C1=O + [H] | 400
C-H: CS(=O)(=O)N1CC[C](F)CC1=O + [H] | 421
C-H: CS(=O)(=O)N1C[CH]C(F)CC1=O + [H] | 422
C-H: [CH2]S(=O)(=O)N1CCC(F)CC1=O + [H] | 436
C-F: CS(=O)(=O)N1CC[CH]CC1=O + [F] | 473

## C=Cc1coc(SC)n1

C-S: C=Cc1coc([S])n1 + [CH3] | 287
C-S: C=Cc1co[c]n1 + C[S] | 394
C-H: [CH2]Sc1nc(C=C)co1 + [H] | 402
C-H: C=[C]c1coc(SC)n1 + [H] | 461
C-H: [CH]=Cc1coc(SC)n1 + [H] | 472
C-H: C=Cc1[c]oc(SC)n1 + [H] | 509
C-C: [CH]=C + CSc1n[c]co1 | 521

## C#Cc1c(OC(C)=O)cccc1C(N)=O

C-O: C#Cc1c([O])cccc1C(N)=O + C[C]=O | 317
C-C: C#Cc1c(O[C]=O)cccc1C(N)=O + [CH3] | 396
C-H: C#Cc1c(OC([CH2])=O)cccc1C(N)=O + [H] | 413
C-N: C#Cc1c([C]=O)cccc1OC(C)=O + [NH2] | 415
C-O: C#Cc1[c]cccc1C(N)=O + CC([O])=O | 421
C-C: C#Cc1[c]cccc1OC(C)=O + N[C]=O | 422
N-H: C#Cc1c(OC(C)=O)cccc1C([NH])=O + [H] | 470
C-H: C#Cc1c(OC(C)=O)c[c]cc1C(N)=O + [H] | 474
C-H: C#Cc1c(C(N)=O)[c]ccc1OC(C)=O + [H] | 481
C-H: C#Cc1c(OC(C)=O)[c]ccc1C(N)=O + [H] | 482
C-H: [C]#Cc1c(OC(C)=O)cccc1C(N)=O + [H] | 541
C-C: [C]#C + CC(=O)Oc1[c]c(C(N)=O)ccc1 | 570